**Reaction thermochemistry (computed, gas phase, 298.15 K, ±0.5 kcal/mol)**

reaction: heat of reaction (kcal/mol); Gibbs energy of reaction (kcal/mol)
COC=C(C)COC + [H][H] = COCC(C)COC: -26.1; -16.6
COC=C(C)COC + Cl = COCC(C)(Cl)COC: -13.9; -2.1
COC=C(C)COC + O = COCC(C)(O)COC: -12.0; 0.4
COC=C(C)COC + ClCl = COCC(C)=COCCl + Cl: -31.5; -30.3
COC=C(C)COC + Br = COCC(C)(Br)COC: -15.6; -3.8
COC=C(C)COC + C = CC + COC=CCOC: 4.4; 4.5
COC=C(C)COC + Cl = COCC(C)C(Cl)OC: -17.1; -5.3
COC=C(C)COC + BrBr = COCC(C)(Br)C(Br)OC: -29.5; -16.6
COC(=O)C=[N+]=[N-] + O = CO + [N-]=[N+]=CC(=O)O: 4.7; 3.6
COC(=O)C=[N+]=[N-] + O = COC(=O)CO + N#N: -52.1; -51.6
COC(=O)C=[N+]=[N-] + ClCl = [N-]=[N+]=CC(=O)OCCl + Cl: -28.3; -27.7
COC(=O)C=[N+]=[N-] + C = C=[N+]=[N-] + COC(C)=O: 7.7; 5.6
COC(=O)C=[N+]=[N-] + C = CC=[N+]=[N-] + COC=O: 15.0; 12.2
OC(CBr)CC1CC1 + C = CCBr + OCCC1CC1: 7.4; 5.3
OC(CBr)CC1CC1 = C=C(O)CC1CC1 + Br: 12.9; 2.4
OC(CBr)CC1CC1 + N = NCC(O)CC1CC1 + Br: 4.2; 4.9
OC(CBr)CC1CC1 = BrCC=CC1CC1 + O: 11.5; 0.0
OC(CBr)CC1CC1 + ClCl = OC(CBr)CC1CC1Cl + Cl: -28.6; -27.7
OC(CBr)CC1CC1 + Cl = OC(CCl)CC1CC1 + Br: 2.2; 2.2
OC(CBr)CC1CC1 + C = CC(O)CBr + CC1CC1: 2.9; 1.0
OC(CBr)CC1CC1 + [H][H] = CCCCC(O)CBr: -35.3; -27.7
CSCC=CS + O = CSCCC(O)S: -9.9; 2.0
CSCC=CS + Cl = CSCC(Cl)CS: -13.3; -2.1
CSCC=CS + ClCl = CSC(Cl)C=CS + Cl: -27.7; -26.7
CSCC=CS + OO = CS(=O)CC=CS + O: -53.2; -50.4
CSCC=CS + [H][H] = CSCCCS: -27.4; -18.0
CSCC=CS + Cl = CSCCC(S)Cl: -12.0; -0.8
CSCC=CS + O = CSCC(O)CS: -11.1; 0.7
CSCC=CS + Br = CSCCC(S)Br: -13.8; -2.4